Bond dissociation enthalpies (computed, isolated molecules, 298.15 K, from a machine-learned potential, ±1.9 kJ/mol)

**CN(C)C(=C=O)CS**

bond	radicals formed	bond dissociation enthalpy (kJ/mol)
C-H	[CH2]N(C)C(=C=O)CS + [H]	391
S-H	CN(C)C(=C=O)C[S] + [H]	369
C-H	CN(C)C(=C=O)[CH]S + [H]	337
C-N	C[N]C + O=C=[C]CS	326
C-C	CN(C)[C]=C=O + [CH2]S	278
C-N	[CH3] + C[N]C(=C=O)CS	260
C-S	[CH2]C(=C=O)N(C)C + [SH]	230

**O=Cc1ccncn1**

bond	radicals formed	bond dissociation enthalpy (kJ/mol)
C-H	O=Cc1[c]cncn1 + [H]	486
C-H	O=Cc1ccn[c]n1 + [H]	458
C-H	O=Cc1c[c]ncn1 + [H]	449
C-H	O=[C]c1ccncn1 + [H]	393
C-C	[CH]=O + [c]1ccncn1	384

**CN=C(CSC)OC**

bond	radicals formed	bond dissociation enthalpy (kJ/mol)
C-H	[CH2]OC(CSC)=NC + [H]	413
C-O	CN=[C]CSC + C[O]	399
C-H	[CH2]SCC(=NC)OC + [H]	395
C-H	[CH2]N=C(CSC)OC + [H]	373
C-H	CN=C([CH]SC)OC + [H]	369
C-C	CN=[C]OC + [CH2]SC	357
C-N	[CH3] + COC(=[N])CSC	330
C-S	CN=C(C[S])OC + [CH3]	312
C-O	CN=C([O])CSC + [CH3]	295
C-S	[CH2]C(=NC)OC + C[S]	274